Effects of one substituent, computed (isolated molecules, 298.15 K, ±0.6 kcal/mol)

Bond dissociation enthalpy

{"substituent": "formyl", "molecule": "CCNS(=O)(=O)c1cccc(C=O)c1", "product": "CCNS(=O)(=O)c1[c]c(C=O)ccc1 + [H]", "bond_dissociation_enthalpy_kcal_per_mol": 114.9}
{"substituent": "hydroxy", "molecule": "CCNS(=O)(=O)c1cccc(O)c1", "product": "CCNS(=O)(=O)c1[c]c(O)ccc1 + [H]", "bond_dissociation_enthalpy_kcal_per_mol": 115.1}
{"substituent": "methylsulfonyl", "molecule": "CCNS(=O)(=O)c1cccc(S(C)(=O)=O)c1", "product": "CCNS(=O)(=O)c1[c]c(S(C)(=O)=O)ccc1 + [H]", "bond_dissociation_enthalpy_kcal_per_mol": 115.3}
{"substituent": "ethynyl", "molecule": "C#Cc1cccc(S(=O)(=O)NCC)c1", "product": "C#Cc1[c]c(S(=O)(=O)NCC)ccc1 + [H]", "bond_dissociation_enthalpy_kcal_per_mol": 115.4}
{"substituent": "chloro", "molecule": "CCNS(=O)(=O)c1cccc(Cl)c1", "product": "CCNS(=O)(=O)c1[c]c(Cl)ccc1 + [H]", "bond_dissociation_enthalpy_kcal_per_mol": 115.9}

{"substituent": "acetamido", "molecule": "CC(=O)NCC(O)Cc1ccccc1", "product": "CC(=O)N[CH]C(O)Cc1ccccc1 + [H]", "bond_dissociation_enthalpy_kcal_per_mol": 95.1}
{"substituent": "carboxy", "molecule": "O=C(O)CC(O)Cc1ccccc1", "product": "O=C(O)[CH]C(O)Cc1ccccc1 + [H]", "bond_dissociation_enthalpy_kcal_per_mol": 96.8}
{"substituent": "nitro", "molecule": "O=[N+]([O-])CC(O)Cc1ccccc1", "product": "O=[N+]([O-])[CH]C(O)Cc1ccccc1 + [H]", "bond_dissociation_enthalpy_kcal_per_mol": 98.7}
{"substituent": "ethyl", "molecule": "CCCC(O)Cc1ccccc1", "product": "CC[CH]C(O)Cc1ccccc1 + [H]", "bond_dissociation_enthalpy_kcal_per_mol": 99.9}
{"substituent": "bromo", "molecule": "OC(CBr)Cc1ccccc1", "product": "OC([CH]Br)Cc1ccccc1 + [H]", "bond_dissociation_enthalpy_kcal_per_mol": 100.7}

Deprotonation enthalpy

{"substituent": "nitro", "molecule": "O=C(O)C(C[N+](=O)[O-])c1ccco1", "product": "O=C(O)[C-](C[N+](=O)[O-])c1ccco1", "deprotonation_enthalpy_kcal_per_mol": 335.7}
{"substituent": "4-pyridyl", "molecule": "O=C(O)C(Cc1ccncc1)c1ccco1", "product": "O=C(O)[C-](Cc1ccncc1)c1ccco1", "deprotonation_enthalpy_kcal_per_mol": 343.7}
{"substituent": "carboxymethyl", "molecule": "O=C(O)CCC(C(=O)O)c1ccco1", "product": "O=C(O)CC[C-](C(=O)O)c1ccco1", "deprotonation_enthalpy_kcal_per_mol": 347.2}
{"substituent": "methyl", "molecule": "CCC(C(=O)O)c1ccco1", "product": "CC[C-](C(=O)O)c1ccco1", "deprotonation_enthalpy_kcal_per_mol": 351.3}
{"substituent": "H", "molecule": "CC(C(=O)O)c1ccco1", "product": "C[C-](C(=O)O)c1ccco1", "deprotonation_enthalpy_kcal_per_mol": 351.6}